## Computed tautomers (isolated molecules, 298.15 K, from a machine-learned potential, ±3 kJ/mol)

tautomer A: tautomer B; ΔH (A to B) (kJ/mol); ΔG (A to B) (kJ/mol)
OC1=C(CCl)C(OC(F)(F)F)CO1: O=C1OCC(OC(F)(F)F)C1CCl; -74; -71
NC(O)C(=O)C(=O)CC1C=CNC=C1: NC(=O)C(O)C(O)Cc1ccncc1; -173; -170
NC(O)=C(O)C(O)=CC1C=CNC=C1: NC(=O)C(O)C(O)Cc1ccncc1; -210; -210
NC(O)C(O)C(=O)Cc1ccncc1: NC(=O)C(O)C(O)Cc1ccncc1; -64; -65
NC(O)C(O)C(=O)C=C1C=CNC=C1: NC(=O)C(O)C(O)Cc1ccncc1; -104; -106